Computed enthalpies of isomers (gas phase, 298.15 K, ±1.1 kJ/mol)

**C15H14ClN3O**

{"isomer": "O/N=C/[C@H]1c2nc(Cl)ccc2[C@H]1CNc1ccccc1", "delta_h_relative_to_the_lowest_isomer_listed_kj_per_mol": 9.1}
{"isomer": "O/N=C/[C@H]1c2nc(Cl)ccc2[C@@H]1CNc1ccccc1", "delta_h_relative_to_the_lowest_isomer_listed_kj_per_mol": 5.3}
{"isomer": "O/N=C\\[C@H]1c2nc(Cl)ccc2[C@H]1CNc1ccccc1", "delta_h_relative_to_the_lowest_isomer_listed_kj_per_mol": 2.7}
{"isomer": "O/N=C\\[C@H]1c2nc(Cl)ccc2[C@@H]1CNc1ccccc1", "delta_h_relative_to_the_lowest_isomer_listed_kj_per_mol": 0.0}

**C10H19NO**

{"isomer": "CN(C)[C@H]1CO[C@@H]2CCCC[C@H]21", "delta_h_relative_to_the_lowest_isomer_listed_kj_per_mol": 20.5}
{"isomer": "CN(C)[C@H]1CO[C@H]2CCCC[C@H]12", "delta_h_relative_to_the_lowest_isomer_listed_kj_per_mol": 7.0}
{"isomer": "CN(C)[C@H]1CO[C@@H]2CCCC[C@@H]21", "delta_h_relative_to_the_lowest_isomer_listed_kj_per_mol": 2.3}
{"isomer": "CN(C)[C@H]1CO[C@H]2CCCC[C@@H]12", "delta_h_relative_to_the_lowest_isomer_listed_kj_per_mol": 0.0}